# Calculated geometry (gas phase, Å, at the energy minimum)

## CP(C)[C@H]1CC(=O)OC1=O, C6H9O3P

Rotational constants (GHz): 1.910, 0.925, 0.787

19
CP(C)[C@H]1CC(=O)OC1=O
C -2.445 0.311 0.222
P -0.914 0.911 -0.580
C -0.034 1.589 0.884
C 0.018 -0.696 -0.817
C 1.421 -0.439 -1.359
C 2.316 -0.637 -0.160
O 3.464 -0.358 -0.026
O 1.596 -1.242 0.852
C 0.269 -1.403 0.485
O -0.493 -1.991 1.187
H -3.022 1.183 0.530
H -3.040 -0.247 -0.499
H -2.246 -0.319 1.087
H -0.047 0.914 1.741
H -0.531 2.517 1.165
H 0.997 1.836 0.633
H -0.599 -1.323 -1.457
H 1.574 0.557 -1.772
H 1.715 -1.164 -2.117

## O=C1C[C@H](B(O)O)C(=O)O1, C4H5BO5

Rotational constants (GHz): 2.304, 1.033, 0.752

15
O=C1C[C@H](B(O)O)C(=O)O1
O -1.032 -1.085 3.000
C -0.607 -0.903 1.909
C 0.207 0.250 1.372
C 0.508 -0.135 -0.071
B 0.167 0.914 -1.220
O -0.101 0.522 -2.485
O 0.180 2.228 -0.883
C -0.240 -1.423 -0.275
O -0.352 -2.052 -1.287
O -0.842 -1.822 0.887
H -0.384 1.160 1.459
H 1.088 0.374 1.996
H 1.565 -0.385 -0.205
H -0.143 -0.439 -2.564
H -0.015 2.796 -1.633

## O=C1C[C@H](C(=O)O)C(=O)O1, C5H4O5

Rotational constants (GHz): 2.572, 1.023, 0.810

14
O=C1C[C@H](C(=O)O)C(=O)O1
O -2.275 -0.091 -2.330
C -1.334 -0.079 -1.610
C -1.275 -0.210 -0.109
C 0.197 -0.414 0.194
C 0.720 0.433 1.332
O 0.218 1.462 1.694
O 1.818 -0.103 1.874
C 0.892 -0.019 -1.110
O 2.049 0.159 -1.301
O -0.047 0.093 -2.105
H -1.924 -1.015 0.220
H -1.627 0.726 0.325
H 0.456 -1.456 0.379
H 2.132 0.514 2.548

## O=C1C[C@H](C(F)F)C(=O)O1, C5H4F2O3

Rotational constants (GHz): 2.118, 1.066, 0.834

14
O=C1C[C@H](C(F)F)C(=O)O1
O 0.207 3.079 -0.118
C 0.282 1.900 -0.201
C -0.804 0.862 -0.041
C -0.129 -0.450 -0.407
C -0.261 -1.536 0.635
F -1.564 -1.886 0.755
F 0.138 -1.057 1.841
C 1.335 -0.085 -0.580
O 2.245 -0.822 -0.781
O 1.491 1.272 -0.477
H -1.648 1.121 -0.673
H -1.138 0.882 0.995
H -0.481 -0.857 -1.355
H 0.327 -2.422 0.406

## O=C1C[C@H](CCO)C(=O)O1, C6H8O4

Rotational constants (GHz): 2.109, 1.106, 0.958

18
O=C1C[C@H](CCO)C(=O)O1
O 1.284 -1.647 -2.784
C 0.806 -1.335 -1.743
C -0.295 -0.344 -1.456
C -0.669 -0.614 -0.004
C -0.984 0.571 0.902
C 0.038 1.693 0.795
O 1.371 1.208 0.769
C 0.513 -1.414 0.507
O 0.797 -1.677 1.634
O 1.254 -1.883 -0.552
H 0.130 0.649 -1.597
H -1.103 -0.476 -2.169
H -1.511 -1.310 0.033
H -1.973 0.968 0.667
H -1.022 0.197 1.926
H -0.085 2.240 -0.139
H -0.109 2.407 1.607
H 1.557 0.768 1.602